# Conformers of C[S@@](=O)[C@H]1CC[C@H](Br)C1, computed (isolated molecules, atoms numbered as in the SMILES, hydrogens last, ±0.1 kcal/mol)

conformer  shape             ΔE (kcal/mol)
1          C1-S2-C4-C5 180°  0.00
2          C1-S2-C4-C5 74°   1.59
3          C1-S2-C4-C5 -54°  3.17